**Conformers, calculated (isolated molecules, atoms numbered as in the SMILES, hydrogens last, from a machine-learned potential, ±0.1 kcal/mol)**

N#CCCC(F)F

{"conformer": "1", "shape": "C2-C3-C4-C5 -179°; C3-C4-C5-F6 -59°", "delta_e_kcal_per_mol": 0.00}
{"conformer": "2", "shape": "C2-C3-C4-C5 -63°; C3-C4-C5-F6 -179°", "delta_e_kcal_per_mol": 0.05}
{"conformer": "3", "shape": "C2-C3-C4-C5 178°; C3-C4-C5-F6 179°", "delta_e_kcal_per_mol": 0.70}
{"conformer": "4", "shape": "C2-C3-C4-C5 77°; C3-C4-C5-F6 -59°", "delta_e_kcal_per_mol": 1.71}

12
N#CCCC(F)F conformer 1, 0.00 kcal/mol
N 3.028 1.199 0.577
C 2.109 0.653 0.137
C 0.928 -0.026 -0.392
C -0.301 0.261 0.471
C -1.518 -0.448 -0.056
F -1.772 -0.058 -1.334
F -1.302 -1.790 -0.090
H 0.761 0.310 -1.413
H 1.127 -1.096 -0.423
H -0.511 1.330 0.493
H -0.132 -0.067 1.496
H -2.415 -0.268 0.534

12
N#CCCC(F)F conformer 2, 0.05 kcal/mol
N 2.601 -0.494 1.017
C 1.849 -0.117 0.225
C 0.853 0.356 -0.738
C -0.495 0.623 -0.069
C -1.098 -0.628 0.511
F -2.303 -0.338 1.061
F -1.317 -1.533 -0.484
H 1.228 1.266 -1.201
H 0.745 -0.394 -1.520
H -1.195 1.019 -0.803
H -0.386 1.352 0.732
H -0.483 -1.111 1.269

12
N#CCCC(F)F conformer 3, 0.70 kcal/mol
N 2.046 2.545 -0.598
C 1.404 1.587 -0.684
C 0.580 0.383 -0.765
C -0.144 0.117 0.554
C -1.036 -1.089 0.444
F -1.642 -1.319 1.634
F -0.294 -2.190 0.148
H -0.135 0.516 -1.578
H 1.218 -0.459 -1.024
H 0.570 -0.063 1.355
H -0.757 0.972 0.832
H -1.811 -1.000 -0.317

12
N#CCCC(F)F conformer 4, 1.71 kcal/mol
N -0.432 1.229 2.637
C 0.110 0.638 1.805
C 0.803 -0.148 0.783
C -0.136 -0.742 -0.269
C -0.595 0.268 -1.288
F -1.240 1.298 -0.688
F 0.485 0.797 -1.930
H 1.556 0.478 0.307
H 1.327 -0.954 1.295
H -1.012 -1.184 0.201
H 0.389 -1.528 -0.810
H -1.256 -0.153 -2.043

Cc1c(S(N)(=O)=O)cnnc1C(C)C

{"conformer": "1", "shape": "C2-C3-S4-N5 -60°; C3-S4-N5-H18 129°; N10-C11-C12-C13 85°", "delta_e_kcal_per_mol": 0.00}
{"conformer": "2", "shape": "C2-C3-S4-N5 -70°; C3-S4-N5-H18 133°; N10-C11-C12-C13 36°", "delta_e_kcal_per_mol": 0.19}
{"conformer": "3", "shape": "C2-C3-S4-N5 178°; C3-S4-N5-H18 -114°; N10-C11-C12-C13 39°", "delta_e_kcal_per_mol": 0.20}
{"conformer": "4", "shape": "C2-C3-S4-N5 60°; C3-S4-N5-H18 -127°; N10-C11-C12-C13 -107°", "delta_e_kcal_per_mol": 2.30}
{"conformer": "5", "shape": "C2-C3-S4-N5 175°; C3-S4-N5-H18 117°; N10-C11-C12-C13 123°", "delta_e_kcal_per_mol": 2.46}